**Calculated heats of reaction (isolated molecules, 298.15 K, machine-learned potential, ±0.5 kcal/mol)**

reaction: heat of reaction (kcal/mol)
- CCC=CC(C)C + Br = CCCC(Br)C(C)C: -17.6
- CC(C)(C)CCF + ClCl = CC(C)(C)CC(F)Cl + Cl: -31.5
- O=[N+]([O-])C1CC1 + ClCl = O=[N+]([O-])C1(Cl)CC1 + Cl: -19.5
- CCC(Br)OC(C)=O + ClCl = CC(=O)OC(Br)CCCl + Cl: -28.0